Computed tautomeric equilibria (gas phase, 298.15 K, machine-learned potential, ±2 kJ/mol)

tautomer A	tautomer B	ΔH (A to B) (kJ/mol)	ΔG (A to B) (kJ/mol)
COC(=O)CC(N)CC(F)(F)F	COC(O)=CC(N)CC(F)(F)F	92.0	96.0
COC(=O)CC(N)CC(N)=O	COC(=O)CC(N)CC(=N)O	56.6	57.9
COC(=O)CC(N)CC(N)=O	COC(O)=CC(N)CC(=N)O	152.2	153.0
COC(=O)CC(N)CC(N)=O	COC(O)=CC(N)C=C(N)O	197.8	198.0
COC(=O)CC(N)CC(N)=O	COC(=O)CC(N)C=C(N)O	91.2	91.1
COC(=O)CC(N)CC1CC1	COC(O)=CC(N)CC1CC1	91.4	95.4
COC(=O)CC(N)CC=O	COC(=O)CC(N)C=CO	27.4	27.9
COC(=O)CC(N)CC=O	COC(O)=CC(N)CC=O	90.5	91.4
COC(=O)CC(N)CC=O	COC(O)=CC(N)C=CO	134.6	135.9
COC(=O)CC(N)CCN	COC(O)=CC(N)CCN	99.7	98.6
COC(=O)CC(N)CCc1ccccc1	COC(O)=CC(N)CCc1ccccc1	96.4	102.7
COC(=O)CC(N)CCl	COC(O)=CC(N)CCl	89.9	91.6
COC(=O)CC(N)CN(C)C	COC(O)=CC(N)CN(C)C	98.4	103.8
COC(=O)CC(N)CNC(C)=O	C=C(O)NCC(N)C=C(O)OC	207.3	213.0
COC(=O)CC(N)CNC(C)=O	COC(=O)CC(N)CN=C(C)O	51.5	58.7
COC(=O)CC(N)CNC(C)=O	COC(O)=CC(N)CN=C(C)O	142.6	147.4
COC(=O)CC(N)CNC(C)=O	C=C(O)NCC(N)CC(=O)OC	102.6	110.2
COC(=O)CC(N)COC(C)=O	COC(O)=CC(N)COC(C)=O	87.3	89.7
COC(=O)CC(N)COC(C)=O	C=C(O)OCC(N)CC(=O)OC	107.9	112.7
COC(=O)CC(N)COC(C)=O	C=C(O)OCC(N)C=C(O)OC	210.0	214.8
COC(=O)CC(N)CS(C)(=O)=O	COC(O)=CC(N)CS(C)(=O)=O	90.0	91.8
COC(=O)CC(N)C[N+](=O)[O-]	COC(O)=CC(N)C[N+](=O)[O-]	94.3	93.0
COC(=O)CC(N)C[N+](=O)[O-]	COC(O)=CC(N)C=[N+]([O-])O	140.0	141.7
COC(=O)CC(N)C[N+](=O)[O-]	COC(=O)CC(N)C=[N+]([O-])O	48.9	47.5